Acidities, calculated (gas phase, 298.15 K, machine-learned potential, ±2 kJ/mol):

CC(=O)OCCc1ccco1

| ion formed | atom | deprotonation enthalpy (kJ/mol) |
| --- | --- | --- |
| [CH2-]C(=O)OCCc1ccco1 | C | 1541 |

CC(=O)OCCc1cccs1

| ion formed | atom | deprotonation enthalpy (kJ/mol) |
| --- | --- | --- |
| [CH2-]C(=O)OCCc1cccs1 | C | 1535 |

CC(=O)OCCc1ccncc1

| ion formed | atom | deprotonation enthalpy (kJ/mol) |
| --- | --- | --- |
| [CH2-]C(=O)OCCc1ccncc1 | C | 1523 |

CC(C)(C)CCC#N

| ion formed | atom | deprotonation enthalpy (kJ/mol) |
| --- | --- | --- |
| CC(C)(C)C[CH-]C#N | C | 1555 |